**Computed tautomeric equilibria (gas phase, 298.15 K, ±3 kJ/mol)**

tautomer A: tautomer B | ΔH (A to B) (kJ/mol) | ΔG (A to B) (kJ/mol)
O=C(C=CO)Cc1ccc(C(F)(F)F)cc1: O=CCC(O)=Cc1ccc(C(F)(F)F)cc1 | 41 | 37
O=C(C=CO)Cc1ccc(C(F)(F)F)cc1: O=CCC(=O)Cc1ccc(C(F)(F)F)cc1 | 17 | 12
O=C(C=CO)Cc1ccc(C(F)(F)F)cc1: OC=CC(O)=Cc1ccc(C(F)(F)F)cc1 | 51 | 51
O=C(C=CO)Cc1ccc(C(F)(F)F)cc1: O=CC=C(O)Cc1ccc(C(F)(F)F)cc1 | 3 | 4